## Bond lengths and angles, calculated (isolated molecules, atoms numbered as in the SMILES, hydrogens last)

### C/C(=C/c1ccc(Cl)cc1)[N+](=O)[O-]

bond,length (Å)
C1-C2,1.490
C2=C3,1.334
C3-C4,1.468
C4:C5,1.397
C5:C6,1.388
C6:C7,1.388
C7-Cl8,1.729
C7:C9,1.389
C9:C10,1.388
C2-N11,1.472
N11=O12,1.219
N11-O13,1.225
C10:C4,1.397

angle,value (degrees)
C1-C2-C3,127.1
C1-C2-N11,112.9
C3-C2-N11,120.0
C2-C3-C4,128.9
C3-C4-C5,118.3
C3-C4-C10,123.0
C5-C4-C10,118.6
C4-C5-C6,121.2
C5-C6-C7,119.0
C6-C7-Cl8,119.5
C6-C7-C9,121.0
Cl8-C7-C9,119.5
C7-C9-C10,119.4
C9-C10-C4,120.7

### C/C(=C\c1ccc(Cl)cc1)[N+](=O)[O-]

bond,length (Å)
C1-C2,1.489
C2=C3,1.337
C3-C4,1.465
C4:C5,1.398
C5:C6,1.388
C6:C7,1.388
C7-Cl8,1.728
C7:C9,1.389
C9:C10,1.387
C2-N11,1.479
N11=O12,1.224
N11-O13,1.222
C10:C4,1.399

angle,value (degrees)
C1-C2-C3,129.6
C1-C2-N11,114.3
C3-C2-N11,116.0
C2-C3-C4,126.7
C3-C4-C5,123.1
C3-C4-C10,118.4
C5-C4-C10,118.5
C4-C5-C6,120.9
C5-C6-C7,119.3
C6-C7-Cl8,119.5
C6-C7-C9,121.0
Cl8-C7-C9,119.5
C7-C9-C10,119.1
C9-C10-C4,121.2

### C/C(=C/c1ccc(F)cc1)N(C)C

bond,length (Å)
C1-C2,1.504
C2=C3,1.350
C3-C4,1.466
C4:C5,1.401
C5:C6,1.389
C6:C7,1.382
C7-F8,1.345
C7:C9,1.383
C9:C10,1.389
C2-N11,1.415
N11-C12,1.451
N11-C13,1.457
C10:C4,1.402

angle,value (degrees)
C1-C2-C3,119.7
C1-C2-N11,117.8
C3-C2-N11,122.5
C2-C3-C4,130.2
C3-C4-C5,118.1
C3-C4-C10,124.1
C5-C4-C10,117.7
C4-C5-C6,121.8
C5-C6-C7,118.3
C6-C7-F8,119.0
C6-C7-C9,122.0
F8-C7-C9,119.0
C7-C9-C10,119.0
C9-C10-C4,121.2

### C/C(=C\c1ccc(F)cc1)N(C)C

bond,length (Å)
C1-C2,1.503
C2=C3,1.351
C3-C4,1.471
C4:C5,1.399
C5:C6,1.391
C6:C7,1.381
C7-F8,1.345
C7:C9,1.383
C9:C10,1.388
C2-N11,1.402
N11-C12,1.446
N11-C13,1.455
C10:C4,1.401

angle,value (degrees)
C1-C2-C3,123.1
C1-C2-N11,114.3
C3-C2-N11,122.3
C2-C3-C4,126.9
C3-C4-C5,123.4
C3-C4-C10,118.9
C5-C4-C10,117.7
C4-C5-C6,121.5
C5-C6-C7,118.7
C6-C7-F8,119.0
C6-C7-C9,122.0
F8-C7-C9,119.0
C7-C9-C10,118.4
C9-C10-C4,121.7

### C/C(=C/c1ccc(N)cc1)C(F)F

bond,length (Å)
C1-C2,1.499
C2=C3,1.341
C3-C4,1.470
C4:C5,1.399
C5:C6,1.385
C6:C7,1.397
C7-N8,1.394
C7:C9,1.395
C9:C10,1.388
C2-C11,1.494
C11-F12,1.363
C11-F13,1.370
C10:C4,1.398

angle,value (degrees)
C1-C2-C3,122.7
C1-C2-C11,116.0
C3-C2-C11,121.3
C2-C3-C4,128.0
C3-C4-C5,119.2
C3-C4-C10,123.1
C5-C4-C10,117.6
C4-C5-C6,121.5
C5-C6-C7,120.4
C6-C7-N8,120.6
C6-C7-C9,118.5
N8-C7-C9,120.8
C7-C9-C10,120.7
C9-C10-C4,121.2

### C/C(=C/c1ccc(N)cc1)C(N)=O

bond,length (Å)
C1-C2,1.499
C2=C3,1.342
C3-C4,1.471
C4:C5,1.399
C5:C6,1.386
C6:C7,1.397
C7-N8,1.394
C7:C9,1.396
C9:C10,1.387
C2-C11,1.501
C11-N12,1.361
C11=O13,1.218
C10:C4,1.398

angle,value (degrees)
C1-C2-C3,122.5
C1-C2-C11,113.7
C3-C2-C11,123.8
C2-C3-C4,127.9
C3-C4-C5,122.6
C3-C4-C10,119.7
C5-C4-C10,117.6
C4-C5-C6,121.2
C5-C6-C7,120.7
C6-C7-N8,120.7
C6-C7-C9,118.6
N8-C7-C9,120.7
C7-C9-C10,120.4
C9-C10-C4,121.5